# Calculated electron affinities of radicals (gas phase, 298.15 K, machine-learned potential, ±0.5 kcal/mol)

| radical | anion | electron affinity (kcal/mol) |
| --- | --- | --- |
| C=CC1CC1[CH]C(C)=O | C=CC1CC1[CH-]C(C)=O | 39.3 |
| Cc1cc(N(C)C)oc1[S] | Cc1cc(N(C)C)oc1[S-] | 39.6 |
| [CH2]C(=O)CC1CC1C=C | C=CC1CC1CC([CH2-])=O | 44.8 |
| COC(c1c(F)cccc1C=N[O])C(C)(C)C | COC(c1c(F)cccc1C=N[O-])C(C)(C)C | 48.3 |